Calculated bonds broken and formed (isolated molecules, 298.15 K, bond dissociation enthalpies in kJ/mol, from a machine-learned potential, ±1.8 kJ/mol):

O=NCCCCO + chlorine, ClCl → OCCl + O=NCCCCl: ΔH -97.5 kJ/mol
  broken: C-C in O=NCCCCO 363.0, Cl-Cl in chlorine, ClCl 242.0
  formed: C-Cl in OCCl 348.1, C-Cl in O=NCCCCl 354.4

O=NCCCO + methane, C → CC(O)CCN=O + hydrogen, [H][H]: ΔH 35.6 kJ/mol
  broken: C-H in O=NCCCO 398.2, C-H in methane, C 438.0
  formed: C-C in CC(O)CCN=O 365.2, H-H in hydrogen, [H][H] 435.4

O=NCCF + hydrogen chloride, Cl → FCCl + CN=O: ΔH 32.0 kJ/mol
  broken: C-C in O=NCCF 255.2, Cl-H in hydrogen chloride, Cl 431.1
  formed: C-Cl in FCCl 355.1, C-H in CN=O 299.2

O=NCCO + hydrogen fluoride, F → OCF + CN=O: ΔH 25.1 kJ/mol
  broken: C-C in O=NCCO 241.8, F-H in hydrogen fluoride, F 570.3
  formed: C-F in OCF 487.8, C-H in CN=O 299.2

O=NCCc1ccco1 + methane, C → 2-ethylfuran, CCc1ccco1 + CN=O: ΔH 15.1 kJ/mol
  broken: C-C in O=NCCc1ccco1 188.6, C-H in methane, C 438.0
  formed: C-C in 2-ethylfuran, CCc1ccco1 312.3, C-H in CN=O 299.2